## Electron affinities of radicals (computed, isolated molecules, 298.15 K, from a machine-learned potential, ±2 kJ/mol)

radical: anion; electron affinity (kJ/mol)
CCc1ccc(C[NH])nc1: CCc1ccc(C[NH-])nc1; 94.6
CCc1ccc(C[O])nc1: CCc1ccc(C[O-])nc1; 205.8